Computed enthalpies of isomers (gas phase, 298.15 K):

C9H12OS (±2 kJ/mol):

| isomer | enthalpy above the lowest of these (kJ/mol) |
| --- | --- |
| CC(C)(C)c1ccc(C=O)s1 | 0 |
| CCc1cccc([S@](C)=O)c1 | 56 |
| C=C/C=C(\CC=C)C(=O)SC | 131 |
| C=C(C)CSC(=O)CC#CC | 185 |
| C=C(C)CC(=O)SCC#CC | 188 |
| C#CCCC(=O)SCCC=C | 207 |

C10H11FO (±0.9 kJ/mol):

| isomer | enthalpy above the lowest of these (kJ/mol) |
| --- | --- |
| COC/C=C/c1ccc(F)cc1 | 0 |
| COC/C=C\c1ccc(F)cc1 | 7 |

C8H7F3O (±0.9 kJ/mol):

| isomer | enthalpy above the lowest of these (kJ/mol) |
| --- | --- |
| C#C/C=C\[C@H](OC=C)C(F)(F)F | 0 |
| C#C/C=C/[C@H](OC=C)C(F)(F)F | 6 |

C14H15N5OS3 (±1.4 kJ/mol):

| isomer | enthalpy above the lowest of these (kJ/mol) |
| --- | --- |
| C#Cc1nnc(SCS[C@H]2CC[C@H](C(N)=O)Cc3sncc32)[nH]1 | 0 |
| C#Cc1nnc(SCS[C@H]2CC[C@@H](C(N)=O)Cc3sncc32)[nH]1 | 2 |

C5H6F3NO3S (±1 kJ/mol):

| isomer | enthalpy above the lowest of these (kJ/mol) |
| --- | --- |
| O=[N+]([O-])[C@H]1C[C@H](OC(F)(F)F)CS1 | 0 |
| O=[N+]([O-])[C@H]1C[C@@H](OC(F)(F)F)CS1 | 4 |

C9H11NO2 (±2 kJ/mol):

| isomer | enthalpy above the lowest of these (kJ/mol) |
| --- | --- |
| N=C(Cc1ccccc1)OCO | 0 |
| CC(=N)OCOc1ccccc1 | 44 |
| CC(=O)ONCc1ccccc1 | 103 |